# Conformers of CN(/C=C\CO)CC(F)F, computed (isolated molecules, atoms numbered as in the SMILES, hydrogens last, ±0.4 kJ/mol)

{"conformer": "1", "shape": "C1-N2-C3-C4 1°; C3-C4-C5-O6 79°; C4-C5-O6-H18 41°; C1-N2-C7-C8 81°; N2-C7-C8-F9 176°", "energy_above_the_lowest_kj_per_mol": 0.00}
{"conformer": "2", "shape": "C1-N2-C3-C4 117°; C3-C4-C5-O6 8°; C4-C5-O6-H18 -17°; C1-N2-C7-C8 -168°; N2-C7-C8-F9 -79°", "energy_above_the_lowest_kj_per_mol": 3.99}
{"conformer": "3", "shape": "C1-N2-C3-C4 -179°; C3-C4-C5-O6 77°; C4-C5-O6-H18 59°; C1-N2-C7-C8 79°; N2-C7-C8-F9 180°", "energy_above_the_lowest_kj_per_mol": 4.62}
{"conformer": "4", "shape": "C1-N2-C3-C4 159°; C3-C4-C5-O6 -36°; C4-C5-O6-H18 27°; C1-N2-C7-C8 76°; N2-C7-C8-F9 -66°", "energy_above_the_lowest_kj_per_mol": 5.12}
{"conformer": "5", "shape": "C1-N2-C3-C4 -85°; C3-C4-C5-O6 -27°; C4-C5-O6-H18 27°; C1-N2-C7-C8 163°; N2-C7-C8-F9 75°", "energy_above_the_lowest_kj_per_mol": 5.18}